## Bond lengths and angles of CC(=O)NC[C@H](N)CC(F)(F)F (computed, gas phase, atoms numbered as in the SMILES, hydrogens last)

bond	length (Å)
C1-C2	1.508
C2=O3	1.220
C2-N4	1.357
N4-C5	1.440
C5-C6	1.522
C6-N7	1.460
C6-C8	1.530
C8-C9	1.504
C9-F10	1.340
C9-F11	1.343
C9-F12	1.337

angle	value (degrees)
C1-C2-O3	121.9
C1-C2-N4	115.5
O3-C2-N4	122.5
C2-N4-C5	122.1
N4-C5-C6	110.0
C5-C6-N7	108.2
C5-C6-C8	108.9
N7-C6-C8	115.9
C6-C8-C9	114.3
C8-C9-F10	111.8
C8-C9-F11	112.7
C8-C9-F12	111.2
F10-C9-F11	106.8
F10-C9-F12	107.3